# Geometry (calculated, isolated molecules, Å, at the energy minimum)

## CC(C)CC[N+](C)(C)[O-], C7H17NO

26
C7H17NO
C 2.1788 -0.9420 -1.1487
C 1.4682 0.4059 -1.2091
C 2.4829 1.5415 -1.1995
C 0.4794 0.5824 -0.0583
C -0.6228 -0.4551 -0.0810
N -1.8195 -0.0359 0.7261
C -1.4605 0.1037 2.1591
C -2.8614 -1.0816 0.5890
O -2.3159 1.1498 0.2643
H 2.9130 -1.0311 -1.9491
H 2.7074 -1.0468 -0.1984
H 1.4855 -1.7778 -1.2418
H 0.9027 0.4595 -2.1447
H 3.1824 1.4493 -2.0302
H 3.0609 1.5288 -0.2733
H 1.9896 2.5100 -1.2740
H -0.0038 1.5579 -0.1234
H 1.0337 0.5358 0.8836
H -0.2908 -1.4278 0.2867
H -1.0104 -0.5653 -1.0928
H -1.0515 -0.8294 2.5477
H -0.7413 0.9093 2.2377
H -2.3697 0.3808 2.6812
H -3.7200 -0.7493 1.1623
H -3.1229 -1.1300 -0.4623
H -2.4939 -2.0428 0.9492

Rotational constants (GHz): 3.104, 0.772, 0.723

## CCO/C(=N\O)c1nnccc1Br, C7H8BrN3O2

21
C7H8BrN3O2
C -2.0240 0.6343 -1.0976
C -0.8845 1.6250 -1.0311
O -0.4664 1.8711 0.3259
C -0.0089 0.8272 1.0528
N -0.1742 0.7913 2.3208
O -0.9035 1.8431 2.8351
C 0.8099 -0.2392 0.4355
N 1.7421 0.2051 -0.4145
N 2.5823 -0.6300 -1.0083
C 2.4905 -1.9299 -0.7407
C 1.5289 -2.4766 0.1018
C 0.6477 -1.6062 0.7047
Br -0.7309 -2.2922 1.7731
H -1.7168 -0.3543 -0.7567
H -2.8600 0.9648 -0.4837
H -2.3644 0.5426 -2.1284
H -0.0229 1.3018 -1.6112
H -1.1935 2.6042 -1.3849
H -1.1308 2.4157 2.0856
H 3.2140 -2.5561 -1.2428
H 1.4653 -3.5417 0.2647

Rotational constants (GHz): 0.669, 0.561, 0.395

## C[S@@](=O)COC(=O)Cc1ccc(N)cc1, C10H13NO3S

28
C10H13NO3S
C -2.0048 0.0107 1.1456
S -2.4584 1.7337 1.3519
O -1.3159 2.4025 2.0137
C -2.4301 2.1951 -0.4074
O -1.2039 1.8872 -1.0429
C -1.1949 0.7949 -1.8477
O -2.1732 0.1452 -2.1044
C 0.2104 0.4923 -2.2957
C 0.9362 -0.1915 -1.1608
C 0.9287 -1.5799 -1.0501
C 1.5151 -2.2144 0.0368
C 2.1210 -1.4676 1.0492
N 2.7624 -2.1005 2.1137
C 2.1278 -0.0748 0.9423
C 1.5414 0.5506 -0.1473
H -2.7080 -0.4794 0.4747
H -2.0495 -0.4306 2.1378
H -0.9865 -0.0415 0.7631
H -2.5370 3.2767 -0.4150
H -3.2689 1.7072 -0.9020
H 0.7095 1.4208 -2.5664
H 0.1474 -0.1568 -3.1649
H 0.4522 -2.1748 -1.8185
H 1.5057 -3.2948 0.1016
H 2.8397 -1.5396 2.9453
H 2.4158 -3.0218 2.3212
H 2.5876 0.5199 1.7205
H 1.5303 1.6313 -0.1943

Rotational constants (GHz): 0.785, 0.389, 0.308

## C=C(C)C/C(=N/Cc1ccc(N)cc1)OC, C13H18N2O

34
C13H18N2O
C -2.9722 -1.4043 2.1521
C -1.6863 -1.2810 1.8172
C -0.8952 -0.0377 2.0934
C -0.9365 -2.4204 1.1627
C -0.1530 -1.9580 -0.0358
N 1.1002 -1.7936 0.0585
C 1.7978 -1.1903 -1.0780
C 1.7251 0.3114 -0.9762
C 2.4818 0.9902 -0.0213
C 2.3852 2.3659 0.1287
C 1.5222 3.1065 -0.6818
N 1.3792 4.4871 -0.4955
C 0.7610 2.4347 -1.6376
C 0.8634 1.0554 -1.7775
O -0.8245 -1.6110 -1.1702
C -2.1558 -2.0827 -1.3538
H -3.5246 -2.3111 1.9422
H -3.4990 -0.6041 2.6531
H -1.4925 0.6888 2.6398
H -0.5455 0.4213 1.1663
H -0.0018 -0.2738 2.6733
H -0.1936 -2.8083 1.8584
H -1.6259 -3.2268 0.9140
H 2.8362 -1.5140 -1.0233
H 1.3832 -1.5166 -2.0333
H 3.1526 0.4302 0.6176
H 2.9812 2.8732 0.8770
H 1.0843 4.9800 -1.3221
H 2.1873 4.9267 -0.0869
H 0.0830 2.9947 -2.2695
H 0.2579 0.5476 -2.5161
H -2.4700 -1.6990 -2.3192
H -2.8213 -1.7090 -0.5791
H -2.1841 -3.1720 -1.3771

Rotational constants (GHz): 0.833, 0.320, 0.291

## COC(Cc1ccc(F)cc1)OC, C10H13FO2

26
C10H13FO2
C -0.0783 2.6459 2.2044
O -1.0709 1.7103 1.8177
C -0.5978 0.6499 1.0269
C 0.0573 1.1015 -0.2720
C 0.1806 -0.0266 -1.2584
C -0.7619 -0.1857 -2.2728
C -0.6830 -1.2440 -3.1728
C 0.3579 -2.1418 -3.0391
F 0.4468 -3.1681 -3.9034
C 1.3141 -2.0197 -2.0471
C 1.2162 -0.9567 -1.1580
O 0.3401 -0.1356 1.7054
C -0.2233 -0.8448 2.7947
H -0.5330 3.2805 2.9587
H 0.7930 2.1456 2.6279
H 0.2366 3.2666 1.3636
H -1.4953 0.0601 0.8148
H -0.5512 1.9016 -0.6938
H 1.0417 1.5083 -0.0401
H -1.5686 0.5292 -2.3682
H -1.4055 -1.3722 -3.9647
H 2.1115 -2.7445 -1.9801
H 1.9460 -0.8507 -0.3679
H -1.0266 -1.5009 2.4507
H 0.5726 -1.4446 3.2252
H -0.6189 -0.1637 3.5485

Rotational constants (GHz): 1.906, 0.369, 0.338